# Calculated geometry and vibrations (gas phase, Å, at the energy minimum)

## COC(=O)NCBr, C3H6BrNO2

Harmonic vibrations (cm^-1): 52, 76, 131, 164, 236, 301, 360, 521, 560, 600, 696, 792, 873, 1007, 1060, 1190, 1194, 1230, 1255, 1272, 1313, 1473, 1483, 1498, 1511, 1550, 1812, 3069, 3140, 3154, 3183, 3222, 3636
Zero-point energy: 2.704 eV
Entropy at 298.15 K (vibrations below 60 cm^-1 counted as 60): 382.9 J/(mol K)
Rotational constants (GHz): 4.841, 0.705, 0.693

13
COC(=O)NCBr C3H6BrNO2
O -1.3475 0.0619 -0.2878
N 0.6506 -1.0152 -0.0150
Br -0.1741 -2.3098 2.3818
O 0.6148 1.1869 -0.3118
C -0.1314 2.3845 -0.5560
C 0.0662 -2.2213 0.4182
H -0.9298 -2.3171 0.0079
C -0.1464 0.0878 -0.2035
H 0.6927 -3.0706 0.1828
H -0.6656 2.3096 -1.4991
H -0.8421 2.5548 0.2475
H 0.6040 3.1793 -0.5941
H 1.6084 -0.8309 0.2291

## COC(=O)NCC=O, C4H7NO3

Harmonic vibrations (cm^-1): 14, 105, 126, 126, 167, 207, 251, 328, 467, 487, 668, 729, 769, 796, 919, 997, 1098, 1104, 1190, 1220, 1229, 1254, 1257, 1386, 1414, 1473, 1495, 1497, 1512, 1560, 1777, 1794, 2972, 3022, 3047, 3067, 3149, 3178, 3642
Zero-point energy: 3.192 eV
Entropy at 298.15 K (vibrations below 60 cm^-1 counted as 60): 390.1 J/(mol K)
Rotational constants (GHz): 6.048, 0.988, 0.859

15
COC(=O)NCC=O C4H7NO3
H 1.7297 -1.2334 0.8230
C -0.1742 0.0402 -0.7092
H -1.4982 -0.5675 -2.8817
C 1.2826 -0.2742 2.6551
H -2.8148 0.5594 -2.4558
O 0.2748 -0.0881 3.2919
H -1.1853 1.1750 -2.8438
C -1.7504 0.3668 -2.3877
H 2.0510 0.4843 0.8357
H -0.7388 0.1119 1.2671
O 0.6949 -0.1051 -1.5399
C 1.3270 -0.2715 1.1558
H 2.2469 -0.4605 3.1532
N 0.0231 -0.0229 0.6256
O -1.4681 0.2856 -0.9894

## COC(=O)NCS(C)(=O)=O, C4H9NO4S

Harmonic vibrations (cm^-1): 42, 54, 70, 127, 157, 184, 198, 228, 282, 304, 348, 374, 457, 498, 507, 570, 692, 699, 789, 792, 892, 969, 974, 1023, 1064, 1174, 1190, 1199, 1231, 1249, 1295, 1335, 1359, 1381, 1443, 1453, 1461, 1477, 1498, 1511, 1564, 1789, 3066, 3070, 3081, 3154, 3159, 3172, 3184, 3184, 3644
Zero-point energy: 4.006 eV
Entropy at 298.15 K (vibrations below 60 cm^-1 counted as 60): 444.0 J/(mol K)
Rotational constants (GHz): 2.757, 0.602, 0.589

19
COC(=O)NCS(C)(=O)=O C4H9NO4S
H 1.7031 -2.0906 -1.8956
H 2.6364 -1.0621 -3.0166
H -3.0473 -1.0325 0.6830
H -1.5413 -1.3093 1.6118
H -1.4718 -1.0412 -0.1576
H 0.3103 1.7340 -0.8440
C 2.3424 -1.2168 -1.9854
N 0.5321 1.1271 -0.0740
C -0.1578 1.2981 1.1623
O -2.4862 1.2354 2.3198
C 1.1722 -0.0436 -0.3522
H -0.1270 2.3329 1.5015
H 3.2154 -1.3436 -1.3517
S -1.9139 0.9440 1.0388
O 1.3189 -0.9543 0.4302
C -1.9886 -0.7971 0.7655
H 0.2706 0.6470 1.9195
O 1.6261 -0.0340 -1.6143
O -2.3935 1.6066 -0.1410

## COCNC(=O)OC, C4H9NO3

Harmonic vibrations (cm^-1): 57, 81, 120, 134, 166, 208, 237, 340, 392, 448, 506, 608, 706, 793, 920, 948, 1039, 1111, 1171, 1179, 1185, 1190, 1228, 1234, 1280, 1353, 1432, 1474, 1483, 1497, 1499, 1499, 1512, 1516, 1559, 1797, 3019, 3065, 3067, 3084, 3140, 3149, 3149, 3178, 3651
Zero-point energy: 3.869 eV
Entropy at 298.15 K (vibrations below 60 cm^-1 counted as 60): 396.7 J/(mol K)
Rotational constants (GHz): 4.603, 1.120, 1.054

17
COCNC(=O)OC C4H9NO3
H 1.9744 -0.5817 -2.0353
H -0.6391 -1.8212 0.2291
H -1.5850 1.5526 2.0808
H -0.3062 2.4360 2.9584
N 1.1272 0.1561 -0.3020
C 0.0707 0.8602 0.1863
O 0.7842 -1.9860 -1.2799
C -0.6759 2.1395 1.9836
C 1.0277 -0.6233 -1.5047
H 0.2349 -0.1754 -2.1053
H -0.8788 3.0130 1.3698
H -0.6287 -3.3155 -0.7274
H -1.2778 -1.8094 -1.4251
O -0.9807 1.0388 -0.3826
C -0.5139 -2.2371 -0.7725
O 0.3685 1.3536 1.4049
H 1.8985 -0.0003 0.3220

## COCNC(=O)OCC(N)=O, C5H10N2O4

Harmonic vibrations (cm^-1): 38, 56, 77, 88, 105, 138, 213, 264, 303, 333, 338, 419, 422, 496, 523, 554, 574, 641, 703, 722, 798, 876, 881, 982, 1046, 1054, 1106, 1123, 1140, 1184, 1206, 1235, 1298, 1304, 1344, 1389, 1412, 1445, 1472, 1483, 1496, 1503, 1516, 1529, 1642, 1771, 1823, 3008, 3040, 3070, 3093, 3106, 3151, 3169, 3542, 3642, 3705
Zero-point energy: 4.624 eV
Entropy at 298.15 K (vibrations below 60 cm^-1 counted as 60): 453.0 J/(mol K)
Rotational constants (GHz): 1.503, 0.811, 0.587

21
COCNC(=O)OCC(N)=O C5H10N2O4
H 0.8079 -0.7845 -2.6031
H 1.2149 -2.7248 -0.2980
H 0.1580 -2.2477 1.7230
O -1.4329 3.4891 0.5724
H -0.8783 -1.2974 -2.8373
H 0.3851 -2.5127 -2.5592
O -0.2451 -0.0860 2.7979
H 1.0978 2.7065 0.9403
O -0.2394 -1.4020 -0.9209
C 0.0435 -1.5065 -2.3040
N 0.6250 -1.5017 1.2376
O 0.7706 0.7057 0.9292
H 1.7265 -1.0250 -0.4433
N -1.4270 1.4365 -0.3974
H -1.0050 0.5261 -0.4933
C 0.3031 2.0220 1.2204
H 0.0823 2.1240 2.2789
C -0.9433 2.3852 0.4325
C 0.9132 -1.6867 -0.1435
H -2.2779 1.6476 -0.8850
C 0.3209 -0.2675 1.7528

## COCNC(=O)OCC=O, C5H9NO4

Harmonic vibrations (cm^-1): 55, 57, 97, 110, 136, 158, 221, 250, 286, 356, 392, 438, 531, 603, 666, 748, 770, 815, 877, 926, 948, 1078, 1107, 1122, 1176, 1185, 1193, 1234, 1272, 1302, 1349, 1397, 1406, 1431, 1455, 1483, 1501, 1504, 1522, 1556, 1796, 1809, 2939, 3022, 3061, 3064, 3094, 3117, 3139, 3152, 3642
Zero-point energy: 4.125 eV
Entropy at 298.15 K (vibrations below 60 cm^-1 counted as 60): 430.7 J/(mol K)
Rotational constants (GHz): 2.355, 0.875, 0.733

19
COCNC(=O)OCC=O C5H9NO4
H 0.0704 -2.4761 -1.0285
C -2.3388 1.0140 1.1489
H -1.5631 2.9970 1.2032
C 0.5882 -2.3796 -0.0716
O -0.1145 1.7577 0.5525
N 1.4671 0.4172 -0.2481
C 1.9764 -0.7149 -0.9800
O -1.9091 -0.0409 1.5354
C -1.4792 2.1121 0.5732
H -3.4160 1.2522 1.1972
H 3.0284 -0.5520 -1.1948
H 0.6674 -3.3526 0.4028
H 1.9217 0.6750 0.6105
O -0.5784 0.4989 -1.2715
H -1.8454 2.3523 -0.4262
H 0.0158 -1.7105 0.5726
H 1.4041 -0.7730 -1.9072
O 1.9165 -1.9153 -0.2650
C 0.1884 0.8384 -0.4034